## Calculated conformers (isolated molecules, atoms numbered as in the SMILES, hydrogens last, machine-learned potential, ±0.004 eV)

### CC(C)(C)c1ccc2ccc(S(C)(=O)=O)nc2c1

conformer: shape | relative energy (eV)
- 1: C1-C2-C5-C6 -179°; C10-C11-S12-C13 -142° | 0.000
- 2: C1-C2-C5-C6 -180°; C10-C11-S12-C13 -179° | 0.010
- 3: C1-C2-C5-C6 0°; C10-C11-S12-C13 -180° | 0.047

### CC(C)(C)c1ccc2ccc([N+](=O)[O-])cc2n1

- 1: C1-C2-C5-C6 -180°; C10-C11-N12-O13 180° | 0.000
- 2: C1-C2-C5-C6 0°; C10-C11-N12-O13 0° | 0.004

### CC(C)(C)c1ccc2ccc([N+](=O)[O-])nc2c1

- 1: C1-C2-C5-C6 180°; C10-C11-N12-O13 0° | 0.000
- 2: C1-C2-C5-C6 -120°; C10-C11-N12-O13 0° | 0.038

### CC(C)c1ccc2ccc(C#N)cc2n1

conformer: shape; relative energy (eV)
- 1: C1-C2-C4-C5 -118°; 0.000
- 2: C1-C2-C4-C5 -62°; 0.013

### CC(C)c1ccc2ccc(C(=O)O)cc2n1

conformer: shape | relative energy (eV)
- 1: C1-C2-C4-C5 -119°; C9-C10-C11-O12 0°; C10-C11-O13-H28 -180° | 0.000
- 2: C1-C2-C4-C5 -62°; C9-C10-C11-O12 0°; C10-C11-O13-H28 180° | 0.014
- 3: C1-C2-C4-C5 -119°; C9-C10-C11-O12 179°; C10-C11-O13-H28 -180° | 0.020
- 4: C1-C2-C4-C5 63°; C9-C10-C11-O12 180°; C10-C11-O13-H28 180° | 0.035
- 5: C1-C2-C4-C5 -121°; C9-C10-C11-O12 -17°; C10-C11-O13-H28 -6° | 0.234

### CC(C)c1ccc2ccc(C(C)C)nc2c1

- 1: C1-C2-C4-C5 63°; C9-C10-C11-C12 122° | 0.000
- 2: C1-C2-C4-C5 -62°; C9-C10-C11-C12 -62° | 0.017
- 3: C1-C2-C4-C5 -119°; C9-C10-C11-C12 -115° | 0.020
- 4: C1-C2-C4-C5 -118°; C9-C10-C11-C12 -62° | 0.036